## Geometry, computed (gas phase, Å, at the energy minimum)

13
C4H5NO2S
H -1.9786 -1.6274 -0.1129
H -1.6996 0.4319 1.1585
C -1.0653 -1.0568 -0.1106
O -0.4435 -2.2776 -1.9258
C 0.3222 0.9453 0.4916
H 1.4026 2.4738 -0.4671
C -0.8801 0.0898 0.5373
H 1.5269 -0.4742 1.8710
O 1.1326 -1.5090 -0.6399
C 0.5261 1.8432 -0.4725
N -0.0398 -1.6522 -0.9546
H -0.1874 1.9562 -1.2765
S 1.3841 0.8569 1.9013

Structure: C=C(S)/C=C\[N+](=O)[O-]

24
C7H13NO3
H -1.9265 1.5341 -0.2934
O -2.3894 -0.9461 -0.0600
H -1.4400 -3.2121 -0.6993
H 2.0480 -0.2513 -0.6315
C 1.3292 1.3570 0.6428
H 0.2305 -0.0826 -1.7380
C -0.7175 0.8939 1.8174
H 1.1954 -0.6818 1.9888
H 1.6120 2.0751 -0.1284
H 3.1243 0.2067 0.6818
H -1.3520 0.3084 -2.3799
H 1.6154 1.7633 1.6117
H -0.5358 2.2475 -1.1124
H -1.8109 0.8878 1.7584
C -0.7984 0.1323 -1.4530
H 0.1560 -2.4411 -0.5303
C 2.0745 0.0423 0.4180
C -1.4271 -1.0802 -0.7845
C -0.7994 -2.4133 -1.0590
N -0.1186 1.2391 0.6543
O -0.1083 0.6151 2.8406
H -0.5973 -2.5334 -2.1236
O 1.5221 -1.0303 1.1480
C -0.8863 1.3696 -0.5686

Structure: CC(=O)CCN(C=O)CCO

26
C8H15NOS
H -0.0534 -4.2567 -1.5900
H -0.1534 -1.9314 -2.5222
C 0.9232 -3.2392 0.0831
C 0.5752 -0.6838 0.4151
H 1.6435 -0.4990 0.2897
H -2.0046 4.7766 2.2438
C 0.8300 -3.6483 -1.4040
H 1.5027 -1.6390 -1.9572
H 1.9522 -3.0089 0.3622
H 0.4916 -3.9008 0.8302
C 0.1539 -1.9475 -0.2747
C -0.6860 2.6475 -0.4723
H 0.9992 2.8081 1.4263
H -1.4166 3.1054 2.3120
S -0.7699 4.2655 0.2971
O -0.1575 0.3954 -0.1820
H 1.6943 -4.1315 -1.8526
C -1.8627 3.8632 1.6718
C 0.5705 -2.1645 -1.7457
H 0.3665 -0.7082 1.4855
N 0.9460 1.8095 1.2347
H -1.6893 2.2573 -0.6401
C 0.1180 1.6214 0.2961
H -0.2268 2.7868 -1.4510
H -2.8266 3.5206 1.3017
H -0.9202 -2.0984 -0.1576

Structure: CSCC(=N)OCC1CCC1

13
C4H6Br2O
H 0.0867 -1.3781 -0.2442
C -1.9333 0.1565 0.5741
Br 1.1215 0.2164 -2.5209
H 2.0640 0.9548 -0.3675
H -2.5731 1.0003 0.8107
H 0.8872 -0.7044 1.1693
H -1.9502 -0.5717 1.3855
H -2.3015 -0.3488 -0.3199
O -0.2223 1.7921 0.2744
C 1.6819 -0.0075 -0.6812
Br 3.1458 -1.2658 -0.5697
C 0.5218 -0.4674 0.1656
C -0.5285 0.6235 0.3239

Structure: CC(=O)CC(Br)Br

48
C17H25N3O3
H -0.7333 2.2953 0.2450
N -3.0447 4.1977 -1.1826
C -2.5372 3.0226 -1.6134
H -0.6786 1.1103 -1.0510
C 2.4156 -3.3967 -1.0652
H -3.1323 1.0471 -1.1510
H 0.0978 1.9815 4.0967
C -3.6287 1.1875 1.3836
C -1.6886 1.7182 2.9108
H -0.5203 0.3404 4.0744
C 1.5490 -3.8012 -2.1962
C 4.5332 -2.6023 -1.8118
H 1.5385 0.4667 2.7145
H 1.7103 -0.7859 -2.3764
H -4.1369 0.3705 0.8560
H 0.8613 1.7587 1.7431
H -2.5449 -0.2096 2.5569
C -2.6364 1.8735 -0.6257
C -2.3176 0.6902 1.9726
C -0.0141 -0.1683 1.3837
N 2.2559 -2.0036 -0.7438
C 0.6034 0.8673 2.3191
H -4.2918 1.5633 2.1618
C 2.5963 -1.0512 -1.7939
H 2.1232 -3.9775 -0.1898
O -2.0019 2.8651 -2.6949
C 1.3479 -1.6338 0.2100
C -1.2486 1.4332 -0.1829
H -1.5459 2.6605 2.3774
C -0.3516 1.2252 3.4523
O -3.4318 2.2677 0.4829
H -2.3785 1.9241 3.7322
C -1.3674 0.2975 0.8320
H 4.9516 -2.0596 -0.9596
N 0.8898 -0.4503 0.2860
H -3.0474 4.9770 -1.8134
C 3.6945 -1.6677 -2.6605
H -1.8101 -0.5567 0.3046
H -3.5474 4.2290 -0.3155
O 3.7651 -3.7104 -1.3321
C 0.7983 -4.1060 -3.0886
H 5.3498 -3.0404 -2.3799
H -0.2057 -1.0785 1.9781
H 2.9429 -0.1451 -1.3001
H 0.1484 -4.3813 -3.8819
H 4.3243 -0.8827 -3.0765
H 3.2679 -2.2261 -3.4923
H 1.0769 -2.4354 0.9052

Structure: C#C[C@H]1OCCCN1/C=N/[C@H]1CCC[C@H]2CO[C@@H](C(N)=O)C[C@H]21

48
C17H25N3O3
H 2.8749 1.7507 2.6676
H 4.2036 0.7338 0.0628
C 2.2154 0.7129 0.8930
O -4.0364 1.1654 0.7254
H 0.7013 -2.4016 1.0137
C 0.8186 -1.3518 1.3241
H 3.5994 0.1644 2.4426
H -5.3177 -1.1934 0.5087
H -5.5177 -1.1060 -1.2493
N -2.6437 -0.7071 0.4594
C -4.8928 0.7318 -0.3264
C 3.2678 1.3031 -0.0258
C 1.8921 -0.7093 0.4360
H 1.9453 0.0797 4.2814
H -2.1647 1.0394 1.4443
H -1.3548 -2.3277 0.3871
C 2.5861 -0.0053 -1.8596
H 0.5698 -0.1499 -1.1625
C 2.1597 0.0685 -3.3152
H -4.5604 1.1686 -1.2739
N -0.4280 -0.6272 1.1597
H -1.0150 2.2193 -2.4468
C 2.6636 0.7274 2.3488
H 2.2394 2.1002 -3.2385
H 2.8039 -1.3120 0.5534
O 2.8465 1.3050 -1.3835
N 1.9336 1.3175 -3.7878
C -3.4762 -1.2812 -0.5904
C -2.0748 1.3711 -0.6291
C -1.5196 1.8209 -1.6005
H 1.3053 1.3122 0.7935
H -3.4221 -2.3659 -0.5103
H 2.1408 -1.9550 2.8951
H 1.3662 -1.7075 -1.4244
C -1.4074 -1.2712 0.6707
C -4.9000 -0.7832 -0.4107
H -3.1022 -0.9932 -1.5813
C 1.2606 -1.3140 2.7871
O 1.9974 -0.9453 -3.9680
H 3.5107 -0.5957 -1.8275
C -2.7112 0.7448 0.5533
C 1.5067 -0.6971 -1.0366
H -5.8753 1.1278 -0.0848
H 0.4717 -1.7382 3.4103
H 3.4737 2.3426 0.2250
H 0.6983 0.7121 3.2155
H 1.7659 1.4193 -4.7719
C 1.6014 0.1002 3.2463

Structure: C#C[C@H]1OCCCN1/C=N/[C@@H]1CCC[C@H]2CO[C@H](C(N)=O)C[C@@H]21